Relaxed molecules: computed positions (Å); atoms in the order of the SMILES, hydrogens last

# N#Cc1ccc(C/C(Br)=N\O)cc1

Bonds of each atom but hydrogen, with their lengths:
N1: C2 1.158
C2: N1 1.158, C3 1.435
C3: C2 1.435, C4 1.395, C13 1.397
C4: C3 1.395, C5 1.388, H14 1.080
C5: C4 1.388, C6 1.392, H15 1.081
C6: C5 1.392, C7 1.509, C12 1.397
C7: C6 1.509, C8 1.500, H16 1.088, H17 1.089
C8: C7 1.500, Br9 1.884, N10 1.271
Br9: C8 1.884
N10: C8 1.271, O11 1.408
O11: N10 1.408, H18 0.961
C12: C6 1.397, C13 1.385, H19 1.081
C13: C3 1.397, C12 1.385, H20 1.079

Double bond: C8=N10
Triple bond: N1#C2
Aromatic bonds: C3:C4, C3:C13, C4:C5, C5:C6, C6:C12, C12:C13

Angles: N1–C2–C3 180°, C2–C3–C4 120°, C2–C3–C13 120°, C4–C3–C13 120°, C3–C4–C5 120°, C4–C5–C6 121°, C5–C6–C7 121°, C5–C6–C12 119°, C7–C6–C12 120°, C6–C7–C8 111°, C7–C8–Br9 117°, C7–C8–N10 128°, Br9–C8–N10 115°, C8–N10–O11 111°, C6–C12–C13 121°, C3–C13–C12 120°

atom  x (Å)   y (Å)   z (Å)
N1    4.850   1.522   -0.080
C2    3.753   1.171   0.039
C3    2.395   0.731   0.188
C4    1.669   1.089   1.324
C5    0.358   0.655   1.465
C6    -0.236  -0.137  0.487
C7    -1.660  -0.613  0.635
C8    -2.537  -0.042  -0.439
Br9   -3.035  1.765   -0.249
N10   -2.970  -0.613  -1.489
O11   -2.513  -1.943  -1.564
C12   0.497   -0.486  -0.650
C13   1.805   -0.057  -0.803
H14   2.131   1.701   2.085
H15   -0.207  0.936   2.343
H16   -1.705  -1.697  0.560
H17   -2.056  -0.311  1.603
H18   -2.952  -2.251  -2.361
H19   0.034   -1.096  -1.413
H20   2.374   -0.328  -1.679

# C[Si](C)(C)CSC(=O)Cc1ccncc1

Bonds of each atom but hydrogen, with their lengths:
C1: Si2 1.867, H16 1.091, H17 1.091, H18 1.091
Si2: C1 1.867, C3 1.863, C4 1.867, C5 1.890
C3: Si2 1.863, H19 1.091, H20 1.089, H21 1.092
C4: Si2 1.867, H22 1.090, H23 1.092, H24 1.091
C5: Si2 1.890, S6 1.807, H25 1.091, H26 1.090
S6: C5 1.807, C7 1.764
C7: S6 1.764, O8 1.207, C9 1.519
O8: C7 1.207
C9: C7 1.519, C10 1.506, H27 1.089, H28 1.089
C10: C9 1.506, C11 1.390, C15 1.392
C11: C10 1.390, C12 1.390, H29 1.082
C12: C11 1.390, N13 1.336, H30 1.082
N13: C12 1.336, C14 1.335
C14: N13 1.335, C15 1.389, H31 1.082
C15: C10 1.392, C14 1.389, H32 1.081

Double bond: C7=O8
Aromatic bonds: C10:C11, C10:C15, C11:C12, C12:N13, N13:C14, C14:C15

Angles: C1–Si2–C3 110°, C1–Si2–C4 110°, C1–Si2–C5 108°, C3–Si2–C4 111°, C3–Si2–C5 110°, C4–Si2–C5 107°, Si2–C5–S6 112°, C5–S6–C7 100°, S6–C7–O8 124°, S6–C7–C9 113°, O8–C7–C9 123°, C7–C9–C10 108°, C9–C10–C11 121°, C9–C10–C15 121°, C11–C10–C15 118°, C10–C11–C12 119°, C11–C12–N13 124°, C12–N13–C14 117°, N13–C14–C15 124°, C10–C15–C14 119°

atom  x (Å)   y (Å)   z (Å)
C1    -1.327  -2.465  1.634
Si2   -1.127  -0.632  1.926
C3    0.597   -0.092  1.470
C4    -1.501  -0.212  3.706
C5    -2.401  0.269   0.860
S6    -2.076  0.079   -0.907
C7    -1.007  1.458   -1.164
O8    -0.775  2.300   -0.331
C9    -0.344  1.444   -2.531
C10   1.019   0.821   -2.383
C11   2.097   1.560   -1.910
C12   3.320   0.926   -1.728
N13   3.532   -0.369  -1.978
C14   2.490   -1.071  -2.430
C15   1.229   -0.530  -2.645
H16   -2.330  -2.803  1.898
H17   -1.152  -2.714  0.586
H18   -0.615  -3.034  2.234
H19   0.842   -0.366  0.443
H20   0.713   0.987   1.565
H21   1.325   -0.576  2.124
H22   -0.816  -0.726  4.381
H23   -2.517  -0.504  3.979
H24   -1.400  0.860   3.884
H25   -3.404  -0.126  1.029
H26   -2.416  1.340   1.064
H27   -0.262  2.477   -2.865
H28   -0.949  0.879   -3.239
H29   1.987   2.610   -1.675
H30   4.171   1.484   -1.361
H31   2.673   -2.119  -2.628
H32   0.423   -1.155  -3.004

# NC(=O)C[C@H](F)c1ccc(Cl)cc1

Bonds of each atom but hydrogen, with their lengths:
N1: C2 1.355, H14 1.005, H15 1.000
C2: N1 1.355, O3 1.217, C4 1.516
O3: C2 1.217
C4: C2 1.516, C5 1.521, H16 1.090, H17 1.091
C5: C4 1.521, F6 1.392, C7 1.502, H18 1.090
F6: C5 1.392
C7: C5 1.502, C8 1.393, C13 1.395
C8: C7 1.393, C9 1.390, H19 1.082
C9: C8 1.390, C10 1.388, H20 1.080
C10: C9 1.388, Cl11 1.731, C12 1.388
Cl11: C10 1.731
C12: C10 1.388, C13 1.389, H21 1.079
C13: C7 1.395, C12 1.389, H22 1.080

Double bond: C2=O3
Aromatic bonds: C7:C8, C7:C13, C8:C9, C9:C10, C10:C12, C12:C13

Angles: N1–C2–O3 123°, N1–C2–C4 116°, O3–C2–C4 122°, C2–C4–C5 110°, C4–C5–F6 107°, C4–C5–C7 113°, F6–C5–C7 110°, C5–C7–C8 120°, C5–C7–C13 120°, C8–C7–C13 119°, C7–C8–C9 121°, C8–C9–C10 119°, C9–C10–Cl11 119°, C9–C10–C12 121°, Cl11–C10–C12 119°, C10–C12–C13 119°, C7–C13–C12 121°

atom  x (Å)   y (Å)   z (Å)
N1    -2.052  1.963   1.005
C2    -1.530  0.859   1.592
O3    -2.205  -0.113  1.876
C4    -0.048  0.920   1.903
C5    0.625   -0.393  1.534
F6    1.926   -0.337  2.025
C7    0.656   -0.627  0.051
C8    -0.382  -1.319  -0.568
C9    -0.396  -1.486  -1.948
C10   0.644   -0.962  -2.703
Cl11  0.636   -1.168  -4.422
C12   1.694   -0.279  -2.104
C13   1.693   -0.110  -0.725
H14   -3.026  1.952   0.758
H15   -1.473  2.714   0.687
H16   0.445   1.740   1.381
H17   0.060   1.077   2.977
H18   0.116   -1.214  2.039
H19   -1.190  -1.719  0.031
H20   -1.198  -2.021  -2.434
H21   2.497   0.111   -2.710
H22   2.511   0.409   -0.247

# C[S@](=O)CC(=O)C(=O)CB(O)O

Bonds of each atom but hydrogen, with their lengths:
C1: S2 1.797, H13 1.087, H14 1.087, H15 1.088
S2: C1 1.797, O3 1.475, C4 1.838
O3: S2 1.475
C4: S2 1.838, C5 1.495, H16 1.088, H17 1.088
C5: C4 1.495, O6 1.210, C7 1.539
O6: C5 1.210
C7: C5 1.539, O8 1.210, C9 1.495
O8: C7 1.210
C9: C7 1.495, B10 1.589, H18 1.088, H19 1.092
B10: C9 1.589, O11 1.359, O12 1.361
O11: B10 1.359, H20 0.956
O12: B10 1.361, H21 0.960

Double bonds: S2=O3, C5=O6, C7=O8

Angles: C1–S2–O3 107°, C1–S2–C4 99°, O3–S2–C4 108°, S2–C4–C5 113°, C4–C5–O6 123°, C4–C5–C7 118°, O6–C5–C7 119°, C5–C7–O8 120°, C5–C7–C9 115°, O8–C7–C9 125°, C7–C9–B10 111°, C9–B10–O11 124°, C9–B10–O12 117°, O11–B10–O12 119°

atom  x (Å)   y (Å)   z (Å)
C1    -0.309  -2.357  -0.792
S2    -0.406  -1.494  -2.365
O3    0.963   -1.057  -2.696
C4    -1.356  -0.020  -1.814
C5    -0.632  0.778   -0.778
O6    0.221   1.594   -1.045
C7    -0.991  0.529   0.698
O8    -1.859  -0.266  0.979
C9    -0.191  1.322   1.681
B10   1.356   0.985   1.549
O11   2.356   1.861   1.832
O12   1.682   -0.282  1.175
H13   -1.305  -2.478  -0.373
H14   0.130   -3.325  -1.022
H15   0.340   -1.805  -0.115
H16   -2.318  -0.384  -1.459
H17   -1.461  0.571   -2.721
H18   -0.560  1.097   2.680
H19   -0.343  2.384   1.479
H20   2.056   2.744   2.041
H21   2.629   -0.399  1.067